# Computed enthalpies of isomers (gas phase, 298.15 K)

## C4H9NO3S (±0.008 eV)

isomer: enthalpy above the lowest of these (eV)
- NS(=O)(=O)[C@H]1CC[C@@H]1O: 0.025
- NS(=O)(=O)[C@H]1CC[C@H]1O: 0.000

## C6H8N2O2 (±0.02 eV)

- CC(=O)N/C=C\OCC#N: 0.772
- COC(=O)/C=N/CCC#N: 0.680
- N#CC/C=C\OCC(N)=O: 0.429
- CC(=O)NCO/C=C\C#N: 0.407
- N#CCCO/C=C/C(N)=O: 0.392
- CN(/C=C/C#N)CC(=O)O: 0.256
- N#CC/C=N/CCC(=O)O: 0.016
- N#CCC/N=C/CC(=O)O: 0.000

## C15H14N4O4 (±0.014 eV)

- CO[C@H](OC(=O)c1ccc(/C=N\c2ccnnc2)cn1)C(C)=O: 0.202
- CO[C@H](OC(=O)c1ccc(/C=N/c2ccnnc2)cn1)C(C)=O: 0.000

## C3H6ClNO2S (±0.008 eV)

- CS(=O)(=O)[N@]1C[C@H]1Cl: 0.000
- CS(=O)(=O)[N@]1C[C@@H]1Cl: 0.000

## C14H16N2O2 (±0.012 eV)

- O[C@H](c1cccc2cnccc12)[C@@H]1CCNCO1: 0.198
- O[C@H](c1cccc2cnccc12)[C@H]1CCNCO1: 0.000

## C8H9ClO (±0.009 eV)

- C#C[C@H]1C[C@@H](Cl)CCC1=O: 0.057
- C#C[C@H]1C[C@H](Cl)CCC1=O: 0.000